Computed vibrations (gas phase, harmonic):

**c1cc2c(cn1)C[C@H]2Oc1ccc(CNc2cnn[nH]2)cc1, C16H15N5O**

Vibrational wavenumbers, cm⁻¹: 13, 22, 25, 36, 61, 75, 114, 140, 161, 198, 210, 261, 288, 328, 357, 363, 375, 423, 440, 453, 496, 514, 546, 560, 580, 625, 632, 649, 660, 702, 716, 723, 735, 751, 785, 796, 821, 831, 839, 847, 857, 872, 935, 948, 950, 986, 988, 989, 1012, 1030, 1031, 1036, 1045, 1064, 1090, 1092, 1128, 1131, 1134, 1166, 1189, 1195, 1210, 1234, 1238, 1240, 1257, 1270, 1280, 1288, 1317, 1327, 1335, 1340, 1367, 1375, 1393, 1436, 1451, 1456, 1475, 1496, 1498, 1536, 1552, 1630, 1631, 1637, 1643, 1664, 3001, 3048, 3078, 3080, 3140, 3172, 3173, 3182, 3190, 3206, 3209, 3215, 3274, 3595, 3646
Zero-point energy: 184.1 kcal/mol
Entropy at 298.15 K (vibrations below 60 cm^-1 counted as 60): 570.3 J/(mol K)
Rotational constants (GHz): 0.866, 0.108, 0.103

**[N-]=[N+]=CC(=O)Cc1ccc(N)cc1, C9H9N3O**

Vibrational wavenumbers, cm⁻¹: 13, 35, 51, 117, 135, 171, 282, 287, 313, 359, 397, 416, 433, 480, 501, 540, 569, 597, 614, 639, 653, 743, 798, 832, 847, 863, 920, 931, 953, 973, 1035, 1090, 1140, 1145, 1168, 1198, 1200, 1234, 1308, 1323, 1339, 1358, 1391, 1461, 1472, 1562, 1632, 1658, 1676, 1697, 2166, 3051, 3105, 3166, 3168, 3182, 3185, 3269, 3570, 3674
Zero-point energy: 105.9 kcal/mol
Entropy at 298.15 K (vibrations below 60 cm^-1 counted as 60): 456.5 J/(mol K)
Rotational constants (GHz): 1.686, 0.400, 0.366

**CCCC(=O)[C@H](O)C(F)F, C6H10F2O2**

Vibrational wavenumbers, cm⁻¹: 44, 54, 95, 123, 138, 185, 232, 268, 316, 366, 400, 441, 484, 506, 571, 649, 719, 793, 837, 901, 908, 1004, 1055, 1074, 1097, 1115, 1151, 1167, 1189, 1247, 1278, 1308, 1335, 1381, 1400, 1406, 1416, 1421, 1452, 1456, 1494, 1509, 1517, 1770, 3026, 3039, 3040, 3058, 3080, 3098, 3118, 3127, 3127, 3683
Zero-point energy: 101.0 kcal/mol
Entropy at 298.15 K (vibrations below 60 cm^-1 counted as 60): 431.9 J/(mol K)
Rotational constants (GHz): 2.007, 0.840, 0.704

**C=C[C@H](CCl)OC(=O)Cc1cccs1, C10H11ClO2S**

Vibrational wavenumbers, cm⁻¹: 5, 20, 35, 51, 64, 79, 116, 174, 181, 264, 281, 298, 340, 394, 426, 490, 512, 551, 579, 623, 670, 704, 709, 757, 792, 796, 836, 848, 873, 915, 939, 956, 964, 968, 1010, 1052, 1062, 1097, 1117, 1142, 1161, 1205, 1235, 1268, 1281, 1312, 1320, 1326, 1354, 1378, 1398, 1467, 1472, 1480, 1481, 1582, 1696, 1799, 3073, 3092, 3103, 3136, 3149, 3160, 3163, 3209, 3226, 3246, 3256
Zero-point energy: 119.7 kcal/mol
Entropy at 298.15 K (vibrations below 60 cm^-1 counted as 60): 514.1 J/(mol K)
Rotational constants (GHz): 0.853, 0.302, 0.277

**F[C@H]1CC[C@H](Nc2cnno2)C1, C7H10FN3O**

Vibrational wavenumbers, cm⁻¹: 23, 69, 78, 133, 176, 261, 284, 341, 387, 414, 435, 502, 572, 663, 672, 730, 736, 745, 782, 856, 863, 885, 930, 940, 962, 983, 1040, 1044, 1076, 1101, 1115, 1132, 1206, 1224, 1245, 1289, 1292, 1325, 1335, 1348, 1362, 1382, 1391, 1400, 1460, 1471, 1481, 1497, 1528, 1632, 3035, 3059, 3061, 3071, 3107, 3127, 3130, 3134, 3305, 3612
Zero-point energy: 110.7 kcal/mol
Entropy at 298.15 K (vibrations below 60 cm^-1 counted as 60): 425.3 J/(mol K)
Rotational constants (GHz): 3.191, 0.426, 0.408

**F[C@H]1CC[C@@H](Nc2cnno2)C1, C7H10FN3O**

Vibrational wavenumbers, cm⁻¹: 18, 52, 67, 100, 164, 270, 312, 345, 374, 409, 463, 527, 600, 664, 719, 728, 739, 754, 776, 818, 853, 887, 907, 956, 970, 987, 1003, 1041, 1061, 1097, 1107, 1132, 1213, 1226, 1255, 1270, 1297, 1320, 1328, 1345, 1360, 1369, 1384, 1417, 1460, 1472, 1481, 1503, 1515, 1637, 3064, 3067, 3077, 3112, 3116, 3121, 3131, 3134, 3300, 3597
Zero-point energy: 110.8 kcal/mol
Entropy at 298.15 K (vibrations below 60 cm^-1 counted as 60): 428.7 J/(mol K)
Rotational constants (GHz): 2.362, 0.524, 0.491